Computed bond strengths of CC(C)CNS(C)(=O)=O (gas phase, 298.15 K, ±0.02 eV):

{"bond": "C-H", "radicals_formed": "[CH2]S(=O)(=O)NCC(C)C + hydrogen atom ([H])", "bond_dissociation_enthalpy_ev": 4.498}
{"bond": "C-H", "radicals_formed": "[CH2]C(C)CNS(C)(=O)=O + hydrogen atom ([H])", "bond_dissociation_enthalpy_ev": 4.418}
{"bond": "N-H", "radicals_formed": "CC(C)C[N]S(C)(=O)=O + hydrogen atom ([H])", "bond_dissociation_enthalpy_ev": 4.307}
{"bond": "C-H", "radicals_formed": "C[C](C)CNS(C)(=O)=O + hydrogen atom ([H])", "bond_dissociation_enthalpy_ev": 4.207}
{"bond": "C-H", "radicals_formed": "CC(C)[CH]NS(C)(=O)=O + hydrogen atom ([H])", "bond_dissociation_enthalpy_ev": 4.127}
{"bond": "C-C", "radicals_formed": "methyl radical ([CH3]) + C[CH]CNS(C)(=O)=O", "bond_dissociation_enthalpy_ev": 3.869}
{"bond": "C-N", "radicals_formed": "[CH2]C(C)C + CS([NH])(=O)=O", "bond_dissociation_enthalpy_ev": 3.857}
{"bond": "C-C", "radicals_formed": "isopropyl radical (C[CH]C) + [CH2]NS(C)(=O)=O", "bond_dissociation_enthalpy_ev": 3.645}
{"bond": "N-S", "radicals_formed": "CC(C)C[NH] + C[S](=O)=O", "bond_dissociation_enthalpy_ev": 3.251}
{"bond": "C-S", "radicals_formed": "CC(C)CN[S](=O)=O + methyl radical ([CH3])", "bond_dissociation_enthalpy_ev": 3.209}